# Calculated geometry (isolated molecules, Å, at the energy minimum)

17
C5H9N3
C 0.755 -0.684 -1.866
C -1.065 1.004 -0.026
C 0.313 1.273 -0.603
H 1.718 -0.192 1.186
H 0.883 1.900 0.082
H -1.650 0.434 -0.763
N 0.525 -1.286 -2.833
H 0.251 1.765 -1.571
H -0.820 -1.645 0.333
H -1.575 1.948 0.160
H -1.806 0.165 1.678
C 1.127 -0.767 0.474
H -0.192 -1.521 1.988
H 1.637 -1.703 0.259
N 1.068 0.021 -0.768
N -0.906 0.291 1.237
C -0.264 -1.003 1.032

Structure: N#CN1CCNCC1

26
C13H11BrO
H 0.656 2.063 0.928
H 3.935 -1.393 1.898
H -0.573 -1.072 -0.081
H 2.090 -4.350 1.555
H -1.737 1.662 1.353
C -1.868 1.509 0.289
C -0.928 1.168 -1.891
C -3.148 1.458 -0.252
H 0.301 -3.259 0.621
C 2.432 -0.101 1.058
C 2.174 -2.463 1.308
C -3.320 1.261 -1.618
H -2.332 0.968 -3.501
C -0.744 1.365 -0.524
C -2.206 1.116 -2.437
H -0.063 1.055 -2.532
Br 3.532 1.424 1.287
O 2.718 -3.643 1.720
H -4.314 1.225 -2.040
H 1.335 1.820 -0.659
C 0.638 1.393 0.065
C 1.160 0.039 0.495
H -4.009 1.576 0.391
C 0.416 -1.131 0.353
C 2.948 -1.320 1.466
C 0.907 -2.370 0.749

Structure: Oc1ccc(Cc2ccccc2)c(Br)c1

16
C5H7BrO3
O -0.294 -2.252 -1.940
C -0.058 -1.820 -0.688
C 0.891 0.835 1.282
H -1.224 0.963 -1.446
H 1.955 0.805 1.069
H 0.464 -2.796 -2.190
Br 0.706 2.126 2.749
C -1.128 -0.880 -0.196
O 0.414 2.531 -0.374
O 0.926 -2.128 -0.065
H -2.080 -1.146 -0.647
C -0.775 0.538 -0.560
H 0.568 -0.124 1.664
H 0.729 3.069 0.361
H -1.206 -1.010 0.881
C 0.113 1.289 0.100

Structure: O=C(O)C/C=C(/O)CBr